Molecules relaxed and distorted, computed positions (bohr). Atoms in the order of the SMILES, hydrogens last

CO[C@@](O)(CS(C)(=O)=O)c1ccc(F)cc1

0.0198 hartree higher:
| atom | x (bohr) | y (bohr) | z (bohr) |
| --- | --- | --- | --- |
| C1 | -0.576 | -0.840 | 4.544 |
| O2 | 0.143 | -1.798 | 2.146 |
| C3 | 0.980 | 0.190 | 0.427 |
| O4 | 2.920 | 1.664 | 1.409 |
| C5 | 1.914 | -1.230 | -1.891 |
| S6 | 4.518 | -3.325 | -1.550 |
| C7 | 3.269 | -6.132 | -0.102 |
| O8 | 6.212 | -2.183 | 0.276 |
| O9 | 5.389 | -3.953 | -4.039 |
| C10 | -1.223 | 1.896 | -0.287 |
| C11 | -0.785 | 4.436 | -0.563 |
| C12 | -2.803 | 6.068 | -1.299 |
| C13 | -5.159 | 4.873 | -1.632 |
| F14 | -7.087 | 6.486 | -2.456 |
| C15 | -5.568 | 2.380 | -1.460 |
| C16 | -3.575 | 0.924 | -0.652 |
| H17 | 1.025 | 0.047 | 5.518 |
| H18 | -2.021 | 0.557 | 4.400 |
| H19 | -1.200 | -2.420 | 5.599 |
| H20 | 4.329 | 0.546 | 1.486 |
| H21 | 0.289 | -2.369 | -2.787 |
| H22 | 2.567 | 0.086 | -3.251 |
| H23 | 2.030 | -6.924 | -1.451 |
| H24 | 4.875 | -7.350 | 0.132 |
| H25 | 2.394 | -5.609 | 1.641 |
| H26 | 1.110 | 5.336 | -0.275 |
| H27 | -2.606 | 8.084 | -1.546 |
| H28 | -7.451 | 1.610 | -1.779 |
| H29 | -3.850 | -1.165 | -0.379 |

Relaxed:
| atom | x (bohr) | y (bohr) | z (bohr) |
| --- | --- | --- | --- |
| C1 | -0.552 | -0.846 | 4.546 |
| O2 | 0.185 | -1.753 | 2.124 |
| C3 | 0.987 | 0.167 | 0.446 |
| O4 | 2.904 | 1.640 | 1.472 |
| C5 | 1.867 | -1.240 | -1.933 |
| S6 | 4.489 | -3.320 | -1.528 |
| C7 | 3.266 | -6.093 | -0.153 |
| O8 | 6.189 | -2.170 | 0.269 |
| O9 | 5.397 | -3.941 | -4.000 |
| C10 | -1.184 | 1.903 | -0.267 |
| C11 | -0.815 | 4.490 | -0.566 |
| C12 | -2.804 | 6.043 | -1.301 |
| C13 | -5.143 | 4.965 | -1.727 |
| F14 | -7.070 | 6.453 | -2.436 |
| C15 | -5.574 | 2.400 | -1.444 |
| C16 | -3.569 | 0.874 | -0.711 |
| H17 | 1.043 | 0.005 | 5.526 |
| H18 | -2.070 | 0.539 | 4.391 |
| H19 | -1.222 | -2.481 | 5.588 |
| H20 | 4.424 | 0.614 | 1.500 |
| H21 | 0.332 | -2.338 | -2.753 |
| H22 | 2.533 | 0.117 | -3.332 |
| H23 | 1.943 | -6.953 | -1.465 |
| H24 | 4.897 | -7.315 | 0.122 |
| H25 | 2.372 | -5.611 | 1.626 |
| H26 | 1.029 | 5.284 | -0.209 |
| H27 | -2.558 | 8.056 | -1.539 |
| H28 | -7.436 | 1.640 | -1.787 |
| H29 | -3.865 | -1.131 | -0.452 |

O=C(O)C[C@@H](O)[C@H](O)[N+](=O)[O-]

Relaxed:
| atom | x (bohr) | y (bohr) | z (bohr) |
| --- | --- | --- | --- |
| O1 | -4.106 | 3.100 | -0.204 |
| C2 | -2.705 | 2.748 | -1.973 |
| O3 | -3.007 | 3.903 | -4.203 |
| C4 | -0.482 | 0.982 | -1.972 |
| C5 | 0.212 | 0.165 | 0.694 |
| O6 | -1.796 | -1.099 | 1.909 |
| C7 | 2.346 | -1.764 | 0.592 |
| O8 | 1.625 | -4.027 | -0.423 |
| N9 | 3.288 | -2.105 | 3.306 |
| O10 | 2.824 | -4.077 | 4.376 |
| O11 | 4.421 | -0.297 | 4.189 |
| H12 | -4.492 | 4.954 | -4.059 |
| H13 | 1.100 | 1.914 | -2.905 |
| H14 | -0.979 | -0.664 | -3.108 |
| H15 | 0.846 | 1.792 | 1.795 |
| H16 | -3.192 | 0.072 | 1.958 |
| H17 | 3.978 | -1.046 | -0.426 |
| H18 | 0.117 | -4.553 | 0.455 |

0.2190 hartree higher:
| atom | x (bohr) | y (bohr) | z (bohr) |
| --- | --- | --- | --- |
| O1 | -3.969 | 3.322 | -0.116 |
| C2 | -2.835 | 2.788 | -1.883 |
| O3 | -3.059 | 3.892 | -4.423 |
| C4 | -0.658 | 0.865 | -1.610 |
| C5 | 0.197 | 0.227 | 0.756 |
| O6 | -1.956 | -1.130 | 2.365 |
| C7 | 2.388 | -1.800 | 0.385 |
| O8 | 1.813 | -3.984 | -0.672 |
| N9 | 3.268 | -2.082 | 3.153 |
| O10 | 2.751 | -4.199 | 4.677 |
| O11 | 4.280 | -0.461 | 4.235 |
| H12 | -4.501 | 5.145 | -4.123 |
| H13 | 0.968 | 1.981 | -3.273 |
| H14 | -1.075 | -0.629 | -2.812 |
| H15 | 0.884 | 1.849 | 1.800 |
| H16 | -2.846 | 0.117 | 1.974 |
| H17 | 4.020 | -1.597 | -0.503 |
| H18 | 0.054 | -4.842 | 0.648 |

c1cc(C2CC2)n[nH]1

Relaxed:
| atom | x (bohr) | y (bohr) | z (bohr) |
| --- | --- | --- | --- |
| C1 | 4.466 | 1.846 | -1.022 |
| C2 | 3.380 | 0.374 | 0.826 |
| C3 | 0.821 | 0.144 | 0.107 |
| C4 | -1.198 | -1.241 | 1.433 |
| C5 | -3.852 | -0.204 | 1.412 |
| C6 | -3.241 | -2.526 | -0.081 |
| N7 | 0.364 | 1.384 | -2.034 |
| N8 | 2.606 | 2.400 | -2.675 |
| H9 | 6.363 | 2.523 | -1.281 |
| H10 | 4.289 | -0.423 | 2.460 |
| H11 | -0.594 | -2.179 | 3.142 |
| H12 | -4.962 | -0.408 | 3.111 |
| H13 | -4.121 | 1.531 | 0.371 |
| H14 | -3.935 | -4.321 | 0.597 |
| H15 | -3.111 | -2.326 | -2.106 |
| H16 | 2.727 | 3.428 | -4.261 |

0.0861 hartree higher:
| atom | x (bohr) | y (bohr) | z (bohr) |
| --- | --- | --- | --- |
| C1 | 4.308 | 1.866 | -1.084 |
| C2 | 3.258 | 0.423 | 0.834 |
| C3 | 0.626 | 0.103 | 0.011 |
| C4 | -1.195 | -1.290 | 1.578 |
| C5 | -3.840 | -0.054 | 1.416 |
| C6 | -3.159 | -2.390 | -0.179 |
| N7 | 0.426 | 1.464 | -2.232 |
| N8 | 2.473 | 2.316 | -2.597 |
| H9 | 6.469 | 2.552 | -1.302 |
| H10 | 4.270 | -0.417 | 2.403 |
| H11 | -0.540 | -2.175 | 3.180 |
| H12 | -4.916 | -0.387 | 3.280 |
| H13 | -4.130 | 1.587 | 0.468 |
| H14 | -3.960 | -4.259 | 0.578 |
| H15 | -3.112 | -2.495 | -2.068 |
| H16 | 2.663 | 3.466 | -4.269 |

C=C[C@@H](CC#N)SC#N

0.0383 hartree higher:
| atom | x (bohr) | y (bohr) | z (bohr) |
| --- | --- | --- | --- |
| C1 | -0.535 | 0.371 | -4.247 |
| C2 | 0.412 | -0.411 | -2.053 |
| C3 | 0.436 | 1.189 | 0.270 |
| C4 | -1.164 | 0.083 | 2.420 |
| C5 | -3.832 | -0.004 | 1.700 |
| N6 | -5.932 | -0.018 | 1.100 |
| S7 | 3.672 | 1.764 | 1.386 |
| C8 | 4.431 | -1.244 | 2.142 |
| N9 | 4.924 | -3.319 | 2.668 |
| H10 | -1.564 | 2.805 | -4.525 |
| H11 | -0.559 | -0.853 | -5.878 |
| H12 | 1.177 | -2.302 | -1.854 |
| H13 | -0.216 | 3.095 | -0.173 |
| H14 | -0.968 | 1.226 | 4.121 |
| H15 | -0.523 | -1.825 | 2.861 |

Relaxed:
| atom | x (bohr) | y (bohr) | z (bohr) |
| --- | --- | --- | --- |
| C1 | -0.535 | 0.371 | -4.247 |
| C2 | 0.412 | -0.411 | -2.053 |
| C3 | 0.436 | 1.189 | 0.270 |
| C4 | -1.164 | 0.083 | 2.420 |
| C5 | -3.832 | -0.004 | 1.700 |
| N6 | -5.932 | -0.018 | 1.100 |
| S7 | 3.672 | 1.764 | 1.386 |
| C8 | 4.431 | -1.244 | 2.142 |
| N9 | 4.924 | -3.319 | 2.668 |
| H10 | -1.326 | 2.243 | -4.460 |
| H11 | -0.559 | -0.853 | -5.878 |
| H12 | 1.177 | -2.302 | -1.854 |
| H13 | -0.216 | 3.095 | -0.173 |
| H14 | -0.968 | 1.226 | 4.121 |
| H15 | -0.523 | -1.825 | 2.861 |

CC/C=C(/O)CC(N)=O

0.0232 hartree higher:
| atom | x (bohr) | y (bohr) | z (bohr) |
| --- | --- | --- | --- |
| C1 | -2.559 | 3.832 | 2.480 |
| C2 | -0.745 | 3.752 | 0.244 |
| C3 | 1.675 | 2.361 | 0.706 |
| C4 | 2.311 | 0.113 | -0.232 |
| O5 | 4.708 | -0.897 | 0.298 |
| C6 | 0.815 | -1.492 | -2.119 |
| C7 | 0.624 | -4.118 | -1.107 |
| N8 | -1.706 | -5.146 | -1.034 |
| O9 | 2.394 | -5.309 | -0.514 |
| H10 | -1.454 | 4.537 | 4.166 |
| H11 | -3.096 | 1.873 | 3.033 |
| H12 | -4.133 | 4.945 | 2.201 |
| H13 | -1.751 | 2.919 | -1.429 |
| H14 | -0.224 | 5.702 | -0.353 |
| H15 | 2.948 | 3.148 | 1.932 |
| H16 | 4.546 | -2.810 | 0.001 |
| H17 | 1.831 | -1.591 | -3.860 |
| H18 | -0.981 | -0.642 | -2.371 |
| H19 | -2.033 | -6.932 | -0.403 |
| H20 | -3.374 | -4.106 | -1.532 |

Relaxed:
| atom | x (bohr) | y (bohr) | z (bohr) |
| --- | --- | --- | --- |
| C1 | -2.454 | 3.775 | 2.511 |
| C2 | -0.725 | 3.732 | 0.199 |
| C3 | 1.680 | 2.321 | 0.684 |
| C4 | 2.365 | 0.087 | -0.269 |
| O5 | 4.683 | -0.888 | 0.296 |
| C6 | 0.825 | -1.485 | -2.074 |
| C7 | 0.570 | -4.177 | -1.136 |
| N8 | -1.790 | -5.143 | -1.075 |
| O9 | 2.415 | -5.413 | -0.494 |
| H10 | -1.474 | 4.571 | 4.137 |
| H11 | -3.038 | 1.864 | 3.013 |
| H12 | -4.142 | 4.903 | 2.165 |
| H13 | -1.742 | 2.944 | -1.410 |
| H14 | -0.261 | 5.674 | -0.323 |
| H15 | 3.023 | 3.193 | 1.961 |
| H16 | 4.581 | -2.708 | 0.086 |
| H17 | 1.822 | -1.593 | -3.879 |
| H18 | -1.013 | -0.634 | -2.403 |
| H19 | -2.020 | -6.922 | -0.454 |
| H20 | -3.304 | -4.109 | -1.533 |

C[C@@H](CC(=O)O)OC(=O)CC1CC1

0.0158 hartree higher:
| atom | x (bohr) | y (bohr) | z (bohr) |
| --- | --- | --- | --- |
| C1 | -2.894 | -4.456 | -2.928 |
| C2 | -1.786 | -2.993 | -0.695 |
| C3 | 0.480 | -4.333 | 0.530 |
| C4 | -0.294 | -6.675 | 1.842 |
| O5 | -2.265 | -7.482 | 2.338 |
| O6 | 1.874 | -7.926 | 2.589 |
| O7 | -1.003 | -0.653 | -1.591 |
| C8 | -0.853 | 1.300 | 0.034 |
| O9 | -1.220 | 0.983 | 2.222 |
| C10 | -0.231 | 3.756 | -1.206 |
| C11 | 0.385 | 5.821 | 0.527 |
| C12 | 2.081 | 7.931 | -0.242 |
| C13 | 2.985 | 6.064 | 1.650 |
| H14 | -3.491 | -6.348 | -2.311 |
| H15 | -4.449 | -3.431 | -3.767 |
| H16 | -1.372 | -4.702 | -4.352 |
| H17 | -3.236 | -2.692 | 0.802 |
| H18 | 1.921 | -4.697 | -0.906 |
| H19 | 1.284 | -3.082 | 1.902 |
| H20 | 1.281 | -9.396 | 3.469 |
| H21 | -1.676 | 4.231 | -2.512 |
| H22 | 1.470 | 3.365 | -2.424 |
| H23 | -1.108 | 6.237 | 1.839 |
| H24 | 1.617 | 9.899 | 0.423 |
| H25 | 2.797 | 7.875 | -2.133 |
| H26 | 4.369 | 4.751 | 0.994 |
| H27 | 3.231 | 6.610 | 3.630 |

Relaxed:
| atom | x (bohr) | y (bohr) | z (bohr) |
| --- | --- | --- | --- |
| C1 | -2.847 | -4.476 | -2.912 |
| C2 | -1.814 | -3.030 | -0.682 |
| C3 | 0.470 | -4.283 | 0.523 |
| C4 | -0.188 | -6.695 | 1.865 |
| O5 | -2.287 | -7.458 | 2.291 |
| O6 | 1.902 | -7.947 | 2.604 |
| O7 | -1.049 | -0.595 | -1.650 |
| C8 | -0.862 | 1.287 | 0.054 |
| O9 | -1.239 | 1.017 | 2.281 |
| C10 | -0.162 | 3.734 | -1.226 |
| C11 | 0.396 | 5.814 | 0.616 |
| C12 | 2.044 | 7.965 | -0.222 |
| C13 | 3.018 | 6.062 | 1.658 |
| H14 | -3.512 | -6.320 | -2.296 |
| H15 | -4.420 | -3.456 | -3.754 |
| H16 | -1.389 | -4.725 | -4.344 |
| H17 | -3.263 | -2.737 | 0.747 |
| H18 | 1.917 | -4.676 | -0.892 |
| H19 | 1.304 | -3.023 | 1.924 |
| H20 | 1.321 | -9.430 | 3.495 |
| H21 | -1.722 | 4.234 | -2.483 |
| H22 | 1.463 | 3.374 | -2.443 |
| H23 | -1.127 | 6.265 | 1.898 |
| H24 | 1.603 | 9.837 | 0.455 |
| H25 | 2.799 | 7.895 | -2.116 |
| H26 | 4.416 | 4.723 | 1.011 |
| H27 | 3.225 | 6.649 | 3.599 |

COC[C@H]1C=C[C@@H](F)C=C1

Relaxed:
| atom | x (bohr) | y (bohr) | z (bohr) |
| --- | --- | --- | --- |
| C1 | 1.806 | -5.925 | -2.067 |
| O2 | 0.049 | -4.246 | -0.978 |
| C3 | 0.450 | -1.747 | -1.802 |
| C4 | -1.384 | -0.013 | -0.410 |
| C5 | -0.874 | -0.052 | 2.370 |
| C6 | -0.437 | 2.019 | 3.735 |
| C7 | -0.451 | 4.615 | 2.643 |
| F8 | 1.873 | 5.781 | 3.202 |
| C9 | -0.819 | 4.663 | -0.147 |
| C10 | -1.254 | 2.588 | -1.509 |
| H11 | 3.737 | -5.436 | -1.518 |
| H12 | 1.362 | -7.807 | -1.380 |
| H13 | 1.678 | -5.905 | -4.130 |
| H14 | 2.400 | -1.158 | -1.412 |
| H15 | 0.138 | -1.613 | -3.848 |
| H16 | -3.274 | -0.793 | -0.751 |
| H17 | -0.844 | -1.893 | 3.258 |
| H18 | -0.050 | 1.888 | 5.739 |
| H19 | -1.866 | 5.790 | 3.581 |
| H20 | -0.723 | 6.498 | -1.045 |
| H21 | -1.522 | 2.753 | -3.533 |

0.1080 hartree higher:
| atom | x (bohr) | y (bohr) | z (bohr) |
| --- | --- | --- | --- |
| C1 | 1.795 | -5.954 | -2.022 |
| O2 | 0.143 | -4.158 | -0.918 |
| C3 | 0.551 | -2.003 | -1.963 |
| C4 | -1.304 | -0.141 | -0.497 |
| C5 | -0.902 | 0.092 | 2.392 |
| C6 | -0.427 | 2.039 | 3.814 |
| C7 | -0.281 | 4.522 | 2.729 |
| F8 | 1.834 | 5.686 | 3.002 |
| C9 | -0.833 | 4.507 | 0.081 |
| C10 | -1.239 | 2.543 | -1.549 |
| H11 | 3.587 | -5.603 | -1.222 |
| H12 | 1.476 | -7.698 | -1.298 |
| H13 | 1.683 | -5.828 | -4.415 |
| H14 | 2.360 | -1.032 | -1.296 |
| H15 | 0.197 | -1.366 | -3.966 |
| H16 | -3.109 | -0.853 | -0.658 |
| H17 | -0.615 | -1.914 | 3.333 |
| H18 | -0.169 | 1.931 | 5.770 |
| H19 | -1.947 | 5.629 | 3.610 |
| H20 | -0.748 | 6.535 | -0.957 |
| H21 | -1.537 | 2.853 | -3.478 |